## Deprotonation enthalpies, calculated (gas phase, 298.15 K, machine-learned potential, ±2 kJ/mol)

### OCC1CCCC1C(F)(F)F

ion formed: atom, deprotonation enthalpy (kJ/mol)
[O-]CC1CCCC1C(F)(F)F: O, 1539.1

### CC(=O)N=CP(C)C

[CH2-]C(=O)N=CP(C)C: C, 1506.5

### CC(C)(C)c1cocc1CO

CC(C)(C)c1cocc1C[O-]: O, 1535.2